# Bonds broken and formed (calculated, isolated molecules, 298.15 K, bond dissociation enthalpies in kcal/mol, from a machine-learned potential, ±0.6 kcal/mol)

O=[N+]([O-])c1ccc(C=Cc2ccccc2)cc1 + chlorine (ClCl) -> hydrogen chloride (Cl) + O=[N+]([O-])c1ccc(C=Cc2ccccc2)cc1Cl
Broken: H-C in O=[N+]([O-])c1ccc(C=Cc2ccccc2)cc1 115.4, Cl-Cl in chlorine (ClCl) 57.8
Formed: H-Cl in hydrogen chloride (Cl) 103.0, C-Cl in O=[N+]([O-])c1ccc(C=Cc2ccccc2)cc1Cl 92.3
ΔH = 173.2 - 195.3 = -22.1 kcal/mol

OCC=Cc1cccc(Br)c1 + chloromethane (CCl) -> methane (C) + OCC=Cc1cc(Br)ccc1Cl
Broken: H-C in OCC=Cc1cccc(Br)c1 112.8, C-Cl in chloromethane (CCl) 83.6
Formed: H-C in methane (C) 104.7, C-Cl in OCC=Cc1cc(Br)ccc1Cl 96.0
ΔH = 196.4 - 200.7 = -4.3 kcal/mol